Calculated conformers of C[C@@H](O)[C@H](O)c1cccs1 (isolated molecules, atoms numbered as in the SMILES, hydrogens last, ±0.004 eV)

conformer: shape | ΔE (eV)
- 1: C1-C2-O3-H15 171°; C1-C2-C4-O5 -175°; C2-C4-O5-H17 -178°; C2-C4-C6-C7 -113°; hydrogen bond O3-H···O5 2.18 Å | 0.000
- 2: C1-C2-O3-H15 -172°; C1-C2-C4-O5 -61°; C2-C4-O5-H17 -42°; C2-C4-C6-C7 128°; hydrogen bond O5-H···O3 2.26 Å | 0.038
- 3: C1-C2-O3-H15 -66°; C1-C2-C4-O5 -177°; C2-C4-O5-H17 43°; C2-C4-C6-C7 -105°; hydrogen bond O5-H···O3 2.14 Å | 0.049
- 4: C1-C2-O3-H15 -65°; C1-C2-C4-O5 -176°; C2-C4-O5-H17 42°; C2-C4-C6-C7 -101°; hydrogen bond O5-H···O3 2.12 Å | 0.049
- 5: C1-C2-O3-H15 71°; C1-C2-C4-O5 -67°; C2-C4-O5-H17 -159°; C2-C4-C6-C7 -135° | 0.056